**Bond dissociation enthalpies, calculated (gas phase, 298.15 K, some bonds left out, ±2 kJ/mol)**

**CCc1cccc(C=CCOC)c1**

bond: radicals formed | bond dissociation enthalpy (kJ/mol)
C-C: CCc1c[c]ccc1 + [CH]=CCOC | 488
C-H: CCc1[c]ccc(C=CCOC)c1 + [H] | 472
C-H: CCc1c[c]cc(C=CCOC)c1 + [H] | 470
C-H: CCc1cc[c]c(C=CCOC)c1 + [H] | 470
C-H: CCc1[c]c(C=CCOC)ccc1 + [H] | 469
C-H: CCc1cccc(C=[C]COC)c1 + [H] | 457
C-H: CCc1cccc([C]=CCOC)c1 + [H] | 434
C-C: [CH2]C + COCC=Cc1c[c]ccc1 | 428
C-H: [CH2]Cc1cccc(C=CCOC)c1 + [H] | 428
C-C: [CH]=Cc1cccc(CC)c1 + [CH2]OC | 407
C-H: [CH2]OCC=Cc1cccc(CC)c1 + [H] | 402
C-H: C[CH]c1cccc(C=CCOC)c1 + [H] | 365
C-O: CCc1cccc(C=CC[O])c1 + [CH3] | 351
C-C: [CH3] + [CH2]c1cccc(C=CCOC)c1 | 325
C-H: CCc1cccc(C=C[CH]OC)c1 + [H] | 320
C-O: [CH2]C=Cc1cccc(CC)c1 + C[O] | 276

**CC(=O)C1CCCC([N+](=O)[O-])O1**

C-H: CC(=O)C1[CH]CCC([N+](=O)[O-])O1 + [H] | 420
C-H: CC(=O)C1C[CH]CC([N+](=O)[O-])O1 + [H] | 417
C-H: [CH2]C(=O)C1CCCC([N+](=O)[O-])O1 + [H] | 402
C-C: [CH3] + O=[C]C1CCCC([N+](=O)[O-])O1 | 362
C-C: C[C]=O + O=[N+]([O-])C1CCC[CH]O1 | 340
C-N: CC(=O)C1CCC[CH]O1 + O=[N+][O-] | 251

**COc1cc2ccc(Cl)cc2o1**

C-H: COc1[c]c2ccc(Cl)cc2o1 + [H] | 507
C-H: COc1cc2ccc(Cl)[c]c2o1 + [H] | 489
C-H: COc1cc2c[c]c(Cl)cc2o1 + [H] | 480
C-H: COc1cc2[c]cc(Cl)cc2o1 + [H] | 475
C-O: C[O] + Clc1ccc2c[c]oc2c1 | 464
C-H: [CH2]Oc1cc2ccc(Cl)cc2o1 + [H] | 417
C-Cl: COc1cc2cc[c]cc2o1 + [Cl] | 406
C-O: [CH3] + [O]c1cc2ccc(Cl)cc2o1 | 195

**NC(=O)c1c[nH]c2cc(O)ccc12**

C-H: NC(=O)c1[c][nH]c2cc(O)ccc12 + [H] | 495
C-H: NC(=O)c1c[nH]c2[c]c(O)ccc12 + [H] | 480
C-H: NC(=O)c1c[nH]c2cc(O)[c]cc12 + [H] | 474
C-H: NC(=O)c1c[nH]c2cc(O)c[c]c12 + [H] | 466
C-O: NC(=O)c1c[nH]c2c[c]ccc12 + [OH] | 465
C-C: N[C]=O + Oc1ccc2[c]c[nH]c2c1 | 458
N-H: [NH]C(=O)c1c[nH]c2cc(O)ccc12 + [H] | 453
C-N: [NH2] + O=[C]c1c[nH]c2cc(O)ccc12 | 402
N-H: NC(=O)C1=C[N]c2cc(O)ccc21 + [H] | 377
O-H: NC(=O)c1c[nH]c2cc([O])ccc12 + [H] | 350